Effects of one substituent, computed (isolated molecules, 298.15 K, from a machine-learned potential, ±3 kJ/mol)

Bond dissociation enthalpy:

substituent: molecule; product; bond dissociation enthalpy (kJ/mol)
mercapto: COC(S)NC(=O)c1ccccc1; COC([NH])S + O=[C]c1ccccc1; 391
methylthio: COC(NC(=O)c1ccccc1)SC; COC([NH])SC + O=[C]c1ccccc1; 393
methylsulfonyl: COC(NC(=O)c1ccccc1)S(C)(=O)=O; COC([NH])S(C)(=O)=O + O=[C]c1ccccc1; 396
chloro: COC(Cl)NC(=O)c1ccccc1; COC([NH])Cl + O=[C]c1ccccc1; 399
carboxy: COC(NC(=O)c1ccccc1)C(=O)O; COC([NH])C(=O)O + O=[C]c1ccccc1; 402
carbamoyl: COC(NC(=O)c1ccccc1)C(N)=O; COC([NH])C(N)=O + O=[C]c1ccccc1; 402
H: COCNC(=O)c1ccccc1; COC[NH] + O=[C]c1ccccc1; 404
cyano: COC(C#N)NC(=O)c1ccccc1; COC([NH])C#N + O=[C]c1ccccc1; 405
formyl: COC(C=O)NC(=O)c1ccccc1; COC([NH])C=O + O=[C]c1ccccc1; 406
ethynyl: C#CC(NC(=O)c1ccccc1)OC; C#CC([NH])OC + O=[C]c1ccccc1; 406
methyl: COC(C)NC(=O)c1ccccc1; COC(C)[NH] + O=[C]c1ccccc1; 407
methoxy: COC(NC(=O)c1ccccc1)OC; COC([NH])OC + O=[C]c1ccccc1; 407
ethyl: CCC(NC(=O)c1ccccc1)OC; CCC([NH])OC + O=[C]c1ccccc1; 407
amino: COC(N)NC(=O)c1ccccc1; COC([NH])N + O=[C]c1ccccc1; 407
nitro: COC(NC(=O)c1ccccc1)[N+](=O)[O-]; COC([NH])[N+](=O)[O-] + O=[C]c1ccccc1; 408
dimethylamino: COC(NC(=O)c1ccccc1)N(C)C; COC([NH])N(C)C + O=[C]c1ccccc1; 408
acetamido: COC(NC(C)=O)NC(=O)c1ccccc1; COC([NH])NC(C)=O + O=[C]c1ccccc1; 408
phenyl: COC(NC(=O)c1ccccc1)c1ccccc1; COC([NH])c1ccccc1 + O=[C]c1ccccc1; 408
vinyl: C=CC(NC(=O)c1ccccc1)OC; C=CC([NH])OC + O=[C]c1ccccc1; 408
isopropyl: COC(NC(=O)c1ccccc1)C(C)C; COC([NH])C(C)C + O=[C]c1ccccc1; 409
tert-butyl: COC(NC(=O)c1ccccc1)C(C)(C)C; COC([NH])C(C)(C)C + O=[C]c1ccccc1; 409
acetoxy: COC(NC(=O)c1ccccc1)OC(C)=O; COC([NH])OC(C)=O + O=[C]c1ccccc1; 409
trifluoromethyl: COC(NC(=O)c1ccccc1)C(F)(F)F; COC([NH])C(F)(F)F + O=[C]c1ccccc1; 410
cyclopropyl: COC(NC(=O)c1ccccc1)C1CC1; COC([NH])C1CC1 + O=[C]c1ccccc1; 410
fluoro: COC(F)NC(=O)c1ccccc1; COC([NH])F + O=[C]c1ccccc1; 410
methoxycarbonyl: COC(=O)C(NC(=O)c1ccccc1)OC; COC(=O)C([NH])OC + O=[C]c1ccccc1; 412
hydroxymethyl: COC(CO)NC(=O)c1ccccc1; COC([NH])CO + O=[C]c1ccccc1; 412
hydroxy: COC(O)NC(=O)c1ccccc1; COC([NH])O + O=[C]c1ccccc1; 413
acetyl: COC(NC(=O)c1ccccc1)C(C)=O; COC([NH])C(C)=O + O=[C]c1ccccc1; 413
aminomethyl: COC(CN)NC(=O)c1ccccc1; COC([NH])CN + O=[C]c1ccccc1; 416

Oxime formation with NO:

substituent: molecule; product; reaction enthalpy (kJ/mol)
carbamoyl: COc1cccc(C(=O)CC(N)=O)c1; COc1cccc(C(CC(N)=O)=NO)c1 + O; -49
nitro: COc1cccc(C(=O)C[N+](=O)[O-])c1; COc1cccc(C(C[N+](=O)[O-])=NO)c1 + O; -45
bromo: COc1cccc(C(=O)CBr)c1; COc1cccc(C(CBr)=NO)c1 + O; -45
methylsulfonyl: COc1cccc(C(=O)CS(C)(=O)=O)c1; COc1cccc(C(CS(C)(=O)=O)=NO)c1 + O; -44
chloro: COc1cccc(C(=O)CCl)c1; COc1cccc(C(CCl)=NO)c1 + O; -44
cyano: COc1cccc(C(=O)CC#N)c1; COc1cccc(C(CC#N)=NO)c1 + O; -44
mercapto: COc1cccc(C(=O)CS)c1; COc1cccc(C(CS)=NO)c1 + O; -44
carboxy: COc1cccc(C(=O)CC(=O)O)c1; COc1cccc(C(CC(=O)O)=NO)c1 + O; -43
vinyl: C=CCC(=O)c1cccc(OC)c1; C=CCC(=NO)c1cccc(OC)c1 + O; -42
fluoro: COc1cccc(C(=O)CF)c1; COc1cccc(C(CF)=NO)c1 + O; -42
dimethylamino: COc1cccc(C(=O)CN(C)C)c1; COc1cccc(C(CN(C)C)=NO)c1 + O; -42
ethynyl: C#CCC(=O)c1cccc(OC)c1; C#CCC(=NO)c1cccc(OC)c1 + O; -41
benzyl: COc1cccc(C(=O)CCc2ccccc2)c1; COc1cccc(C(CCc2ccccc2)=NO)c1 + O; -41
methoxycarbonyl: COC(=O)CC(=O)c1cccc(OC)c1; COC(=O)CC(=NO)c1cccc(OC)c1 + O; -40
methoxy: COCC(=O)c1cccc(OC)c1; COCC(=NO)c1cccc(OC)c1 + O; -40
H: COc1cccc(C(C)=O)c1; COc1cccc(C(C)=NO)c1 + O; -40
ethyl: CCCC(=O)c1cccc(OC)c1; CCCC(=NO)c1cccc(OC)c1 + O; -40
trifluoromethyl: COc1cccc(C(=O)CC(F)(F)F)c1; COc1cccc(C(CC(F)(F)F)=NO)c1 + O; -38
acetamido: COc1cccc(C(=O)CNC(C)=O)c1; COc1cccc(C(CNC(C)=O)=NO)c1 + O; -37
acetoxy: COc1cccc(C(=O)COC(C)=O)c1; COc1cccc(C(COC(C)=O)=NO)c1 + O; -37
methyl: CCC(=O)c1cccc(OC)c1; CCC(=NO)c1cccc(OC)c1 + O; -36
aminomethyl: COc1cccc(C(=O)CCN)c1; COc1cccc(C(CCN)=NO)c1 + O; -34
cyclopropyl: COc1cccc(C(=O)CC2CC2)c1; COc1cccc(C(CC2CC2)=NO)c1 + O; -33
methylthio: COc1cccc(C(=O)CSC)c1; COc1cccc(C(CSC)=NO)c1 + O; -33
tert-butyl: COc1cccc(C(=O)CC(C)(C)C)c1; COc1cccc(C(CC(C)(C)C)=NO)c1 + O; -33
phenyl: COc1cccc(C(=O)Cc2ccccc2)c1; COc1cccc(C(Cc2ccccc2)=NO)c1 + O; -33
isopropyl: COc1cccc(C(=O)CC(C)C)c1; COc1cccc(C(CC(C)C)=NO)c1 + O; -32
hydroxymethyl: COc1cccc(C(=O)CCO)c1; COc1cccc(C(CCO)=NO)c1 + O; -31
amino: COc1cccc(C(=O)CN)c1; COc1cccc(C(CN)=NO)c1 + O; -28
hydroxy: COc1cccc(C(=O)CO)c1; COc1cccc(C(CO)=NO)c1 + O; -26

Proton affinity:

substituent: molecule; product; proton affinity (kJ/mol)
hydroxy: O=C(OCO)c1cccc(-c2ccccc2)c1; O=C([OH+]CO)c1cccc(-c2ccccc2)c1; 768
mercapto: O=C(OCS)c1cccc(-c2ccccc2)c1; O=C([OH+]CS)c1cccc(-c2ccccc2)c1; 769
methoxy: COCOC(=O)c1cccc(-c2ccccc2)c1; COC[OH+]C(=O)c1cccc(-c2ccccc2)c1; 780
methyl: CCOC(=O)c1cccc(-c2ccccc2)c1; CC[OH+]C(=O)c1cccc(-c2ccccc2)c1; 781
vinyl: C=CCOC(=O)c1cccc(-c2ccccc2)c1; C=CC[OH+]C(=O)c1cccc(-c2ccccc2)c1; 781
ethyl: CCCOC(=O)c1cccc(-c2ccccc2)c1; CCC[OH+]C(=O)c1cccc(-c2ccccc2)c1; 783
methylthio: CSCOC(=O)c1cccc(-c2ccccc2)c1; CSC[OH+]C(=O)c1cccc(-c2ccccc2)c1; 785
formyl: O=CCOC(=O)c1cccc(-c2ccccc2)c1; O=CC[OH+]C(=O)c1cccc(-c2ccccc2)c1; 789
hydroxymethyl: O=C(OCCO)c1cccc(-c2ccccc2)c1; O=C([OH+]CCO)c1cccc(-c2ccccc2)c1; 802